## Enthalpies of isomers, calculated (isolated molecules, 298.15 K)

### C8H17B (±0.4 kcal/mol)

isomer: relative enthalpy (kcal/mol)
C=CCBCC(C)(C)C: 0.0
CC(C)(C)CBC1CC1: 2.3
C=CCCBC(C)(C)C: 4.6
CC(C)BCC1CCC1: 9.7

### C6H7F3O2S (±0.2 kcal/mol)

C=CO[C@@H](S)/C=C/OC(F)(F)F: 0.0
C=CO[C@@H](S)/C=C\OC(F)(F)F: 0.2

### C2H4N4O3S2 (±0.5 kcal/mol)

NS(=O)(=O)CSc1nnno1: 0.0
O=S(=O)(CNO)c1nnsn1: 22.7

### C8H13NO2 (±0.2 kcal/mol)

C=C(C)CC(=O)/N=C/CCO: 0.0
C=C(C)CC(=O)/N=C\CCO: 1.5